Reaction enthalpies from bond strengths (computed, gas phase, 298.15 K, bond dissociation enthalpies in kJ/mol, machine-learned potential, ±3 kJ/mol):

CN(C)C(c1ccccc1)c1ccc(N)cc1 + [H][H] → Nc1ccc(Cc2ccccc2)cc1 + CNC; broken C-N in CN(C)C(c1ccccc1)c1ccc(N)cc1 259.0, H-H in [H][H] 435.4; formed C-H in Nc1ccc(Cc2ccccc2)cc1 343.3, N-H in CNC 392.6; ΔH 694.4 - 735.9 = -41.5 kJ/mol